Geometry, computed (isolated molecules, Å, at the energy minimum):

**Cc1ccc(CC(=O)[C@H](O)CC(=O)O)cc1, C12H14O4**

30
Cc1ccc(CC(=O)[C@H](O)CC(=O)O)cc1 C12H14O4
C -3.807 1.557 0.309
C -2.444 1.279 -0.258
C -2.175 0.091 -0.936
C -0.919 -0.159 -1.478
C 0.103 0.778 -1.357
C 1.496 0.503 -1.880
C 2.399 0.223 -0.700
O 3.158 1.052 -0.250
C 2.271 -1.121 0.006
O 1.654 -2.053 -0.854
C 1.482 -0.922 1.299
C 1.374 -2.200 2.078
O 1.632 -3.301 1.652
O 0.929 -1.999 3.327
C -0.160 1.969 -0.679
C -1.415 2.214 -0.139
H -3.737 2.110 1.244
H -4.401 2.154 -0.383
H -4.349 0.632 0.498
H -2.956 -0.652 -1.036
H -0.721 -1.097 -1.979
H 1.481 -0.354 -2.548
H 1.896 1.374 -2.393
H 3.288 -1.435 0.258
H 1.608 -2.878 -0.356
H 1.950 -0.159 1.920
H 0.467 -0.585 1.072
H 0.865 -2.869 3.741
H 0.630 2.701 -0.565
H -1.599 3.143 0.386

Rotational constants (GHz): 0.681, 0.366, 0.293

**C[P@](C[C@@H](CO)OC(F)(F)F)c1cccc2ccccc12, C15H16F3O2P**

37
C[P@](C[C@@H](CO)OC(F)(F)F)c1cccc2ccccc12 C15H16F3O2P
C 1.806 0.958 -0.179
P 0.556 -0.168 0.575
C 0.621 -1.539 -0.659
C 1.783 -2.470 -0.356
C 1.525 -3.404 0.812
O 0.405 -4.232 0.583
O 1.996 -3.341 -1.507
C 3.071 -3.064 -2.245
F 4.216 -3.196 -1.560
F 3.106 -3.897 -3.270
F 3.062 -1.811 -2.721
C -0.972 0.705 0.069
C -1.736 0.316 -1.009
C -2.914 1.008 -1.368
C -3.317 2.101 -0.652
C -2.566 2.542 0.465
C -2.972 3.675 1.213
C -2.251 4.096 2.299
C -1.094 3.389 2.690
C -0.678 2.290 1.983
C -1.392 1.836 0.844
H 1.805 1.906 0.355
H 2.800 0.519 -0.085
H 1.592 1.142 -1.232
H -0.301 -2.117 -0.602
H 0.727 -1.143 -1.670
H 2.705 -1.915 -0.172
H 1.304 -2.811 1.698
H 2.424 -3.996 0.998
H 0.603 -4.779 -0.181
H -1.443 -0.533 -1.609
H -3.487 0.670 -2.220
H -4.213 2.643 -0.926
H -3.867 4.201 0.909
H -2.569 4.962 2.862
H -0.536 3.712 3.558
H 0.198 1.745 2.310

Rotational constants (GHz): 0.636, 0.121, 0.119

**OCCOCS, C3H8O2S**

14
OCCOCS C3H8O2S
O 1.246 -2.075 -0.838
C 0.582 -1.756 0.369
C -0.389 -0.620 0.187
O 0.372 0.507 -0.227
C -0.405 1.614 -0.574
S -1.252 2.426 0.816
H 1.632 -1.258 -1.162
H 1.299 -1.496 1.153
H 0.043 -2.649 0.679
H -0.914 -0.402 1.120
H -1.122 -0.868 -0.588
H -1.206 1.336 -1.264
H 0.257 2.327 -1.054
H -0.143 2.914 1.383

Rotational constants (GHz): 9.436, 1.145, 1.074

**COC(=O)c1cnccc1F, C7H6FNO2**

17
COC(=O)c1cnccc1F C7H6FNO2
C 3.114 -0.172 0.990
O 1.881 0.193 0.357
C 0.843 -0.571 0.699
O 0.912 -1.489 1.478
C -0.426 -0.172 0.031
C -1.599 -0.799 0.466
N -2.814 -0.559 -0.015
C -2.905 0.350 -0.992
C -1.820 1.036 -1.514
C -0.569 0.764 -0.987
F 0.474 1.413 -1.492
H 3.849 0.525 0.607
H 3.023 -0.086 2.069
H 3.378 -1.194 0.733
H -1.514 -1.534 1.254
H -3.897 0.537 -1.379
H -1.928 1.759 -2.307

Rotational constants (GHz): 2.248, 0.840, 0.615

**C=CC[C@H]1C[C@H]1/C=C/CCl, C9H13Cl**

23
C=CC[C@H]1C[C@H]1/C=C/CCl C9H13Cl
C 0.389 -1.677 2.242
C -0.364 -2.034 1.202
C -0.071 -1.721 -0.236
C 1.242 -1.027 -0.469
C 1.416 -0.158 -1.680
C 1.352 0.479 -0.321
C 0.185 1.272 0.122
C -0.755 1.785 -0.673
C -1.920 2.544 -0.153
Cl -3.452 1.654 -0.486
H 0.107 -1.940 3.251
H 1.304 -1.114 2.112
H -1.274 -2.595 1.385
H -0.885 -1.106 -0.631
H -0.096 -2.649 -0.813
H 2.114 -1.582 -0.147
H 0.556 -0.051 -2.327
H 2.367 -0.161 -2.190
H 2.297 0.818 0.085
H 0.094 1.421 1.194
H -0.701 1.655 -1.747
H -1.867 2.679 0.922
H -2.037 3.507 -0.641

Rotational constants (GHz): 1.516, 0.619, 0.522

**C=CC[C@H]1C[C@@H]1/C=C\CCl, C9H13Cl**

23
C=CC[C@H]1C[C@@H]1/C=C\CCl C9H13Cl
C 2.274 0.553 -0.277
C 2.433 -0.446 0.590
C 1.436 -1.537 0.861
C 0.228 -1.517 -0.033
C -1.099 -1.968 0.489
C -0.856 -0.498 0.238
C -1.506 0.143 -0.915
C -1.745 1.448 -1.093
C -1.399 2.525 -0.128
Cl -0.148 3.612 -0.834
H 3.040 1.305 -0.399
H 1.381 0.659 -0.878
H 3.346 -0.493 1.172
H 1.110 -1.463 1.904
H 1.936 -2.506 0.780
H 0.422 -1.709 -1.081
H -1.772 -2.477 -0.187
H -1.150 -2.296 1.517
H -0.693 0.110 1.117
H -1.796 -0.532 -1.714
H -2.207 1.773 -2.016
H -2.249 3.166 0.087
H -0.985 2.147 0.799

Rotational constants (GHz): 1.545, 0.682, 0.506